Calculated positions (Å) and forces (meV/Å, ±9), distorted molecules. Atoms in the order of the SMILES, hydrogens last

O[C@H](C(F)F)[C@@H](O)C[C@H]1CO1

Energy above the relaxed shape: 425 meV

Positions:
O1 -1.744 1.209 -0.152
C2 -0.445 1.171 0.394
C3 0.026 2.582 0.779
F4 0.011 3.401 -0.270
F5 -0.858 3.098 1.671
C6 0.527 0.516 -0.670
O7 1.819 0.440 -0.054
C8 -0.025 -0.791 -1.164
C9 -0.323 -1.713 -0.099
C10 0.242 -3.076 -0.023
O11 0.808 -2.039 0.857
H12 -2.331 1.766 0.413
H13 -0.390 0.572 1.338
H14 1.011 2.567 1.228
H15 0.570 1.291 -1.529
H16 1.796 -0.401 0.391
H17 0.764 -1.184 -1.804
H18 -0.910 -0.629 -1.777
H19 -1.243 -1.601 0.448
H20 0.898 -3.371 -0.789
H21 -0.264 -3.906 0.543

Forces:
O1 -663 482 602
C2 695 -120 31
C3 -46 -1169 112
F4 122 479 -756
F5 -299 64 382
C6 -747 3160 299
O7 -882 249 -974
C8 1067 682 -1452
C9 339 -2454 2320
C10 -730 421 1878
O11 -1201 -203 -1407
H12 885 -677 -614
H13 -117 273 -590
H14 170 70 42
H15 183 -1402 1231
H16 316 -692 507
H17 -72 -266 -165
H18 -24 113 49
H19 -176 321 84
H20 757 -415 -856
H21 421 1082 -720

CS/C(CC(C)(C)C)=N\O

Energy above the relaxed shape: 10090 meV

Positions:
C1 -1.069 -3.258 -0.333
S2 -1.890 -1.505 -0.681
C3 -0.448 -0.406 -1.049
C4 -0.636 0.932 -0.742
C5 0.351 1.371 0.479
C6 1.782 1.041 0.267
C7 0.095 0.280 1.573
C8 -0.050 2.596 0.879
N9 0.458 -0.922 -2.166
O10 0.370 -2.169 -2.602
H11 -1.054 -3.790 -1.285
H12 -0.145 -3.151 0.043
H13 -1.797 -3.737 0.542
H14 -0.092 1.660 -1.377
H15 -1.582 1.027 -0.410
H16 2.407 1.345 0.909
H17 2.083 1.704 -0.714
H18 1.988 0.079 -0.046
H19 0.630 0.557 2.705
H20 -0.959 0.056 1.943
H21 0.365 -0.868 1.491
H22 0.082 3.306 0.176
H23 0.487 2.842 1.761
H24 -1.216 2.747 1.331
H25 0.918 -2.225 -3.020

Forces:
C1 -5727 126 382
S2 1966 -887 545
C3 1621 -8372 -6669
C4 6189 2818 494
C5 -1205 -9806 556
C6 -2885 2871 -8949
C7 -686 -1955 5352
C8 -4442 4063 5331
N9 -2015 5538 4766
O10 -31761 1701 23882
H11 -237 -53 455
H12 3232 657 1322
H13 1865 1111 -2584
H14 -1608 -456 -1024
H15 -3091 1357 710
H16 4285 2245 5486
H17 -203 -1360 1825
H18 -11 -2066 -407
H19 -1119 -415 -3208
H20 644 1155 -793
H21 333 2469 -847
H22 418 2606 -2279
H23 796 807 819
H24 2843 -915 -1629
H25 30797 -3241 -23536

C=CN[C@@H](N)C=C

Energy above the relaxed shape: 838 meV

Positions:
C1 -2.653 0.299 -0.609
C2 -1.662 -0.320 -1.263
N3 -0.242 -0.246 -1.121
C4 0.248 0.307 0.220
N5 -0.028 -0.410 1.411
C6 1.709 0.542 -0.002
C7 2.688 0.120 0.884
H8 -2.351 0.903 0.329
H9 -3.647 0.079 -0.901
H10 -1.926 -0.978 -2.146
H11 0.253 -0.969 -1.455
H12 -0.181 1.252 0.252
H13 -1.017 -0.635 1.458
H14 0.417 -1.336 1.266
H15 2.126 0.957 -0.907
H16 3.700 0.416 0.648
H17 2.343 -0.184 1.845

Forces:
C1 2228 736 2087
C2 1056 -1424 -2017
N3 -3674 3850 3303
C4 1030 -721 -2849
N5 256 -1784 -146
C6 2739 -1493 1971
C7 -2211 1794 -1824
H8 -1132 -844 -1692
H9 -679 225 59
H10 211 831 1100
H11 1877 -3120 -1351
H12 -1123 1737 276
H13 -45 275 32
H14 -251 672 519
H15 -788 214 -368
H16 113 -431 302
H17 390 -513 598

C/N=C(\S)C[C@@H]1CO1

Energy above the relaxed shape: 854 meV

Positions:
C1 -0.670 0.907 2.836
N2 0.163 0.204 2.002
C3 0.045 0.503 0.728
S4 -1.140 1.599 0.129
C5 0.857 -0.207 -0.334
C6 0.051 -1.021 -1.281
C7 0.540 -1.304 -2.563
O8 -0.524 -0.357 -2.328
H9 -0.397 2.003 2.975
H10 -0.524 0.475 3.858
H11 -1.726 0.789 2.670
H12 -1.022 1.367 -1.243
H13 1.566 -0.796 0.219
H14 1.435 0.614 -0.906
H15 -0.442 -1.791 -0.776
H16 1.518 -0.806 -2.940
H17 0.314 -2.173 -3.161

Forces:
C1 -352 1440 4316
N2 1376 -246 -4493
C3 487 -1692 1146
S4 -912 908 -1138
C5 1166 2287 187
C6 1459 3 2652
C7 2936 1174 -3247
O8 -1068 197 -1483
H9 -421 -1074 -549
H10 -174 470 -554
H11 -590 197 -599
H12 161 81 1369
H13 382 -496 25
H14 -780 -1314 673
H15 -1507 -996 511
H16 -1693 -763 887
H17 -469 -173 295

C=C[C@@H](CC)OC/C=C\Cl

Energy above the relaxed shape: 1277 meV

Positions:
C1 -0.126 -2.496 0.353
C2 -0.344 -1.557 1.121
C3 -0.518 -0.221 0.468
C4 -1.868 0.397 0.787
C5 -2.097 1.712 0.059
O6 0.475 0.691 0.943
C7 1.755 0.459 0.376
C8 1.819 0.986 -1.024
C9 2.101 0.295 -2.125
Cl10 2.476 -1.393 -2.139
H11 0.005 -3.631 0.965
H12 -0.012 -2.686 -0.623
H13 -0.419 -1.562 2.204
H14 -0.419 -0.334 -0.619
H15 -2.639 -0.326 0.519
H16 -1.927 0.545 1.868
H17 -1.346 2.446 0.344
H18 -3.080 2.121 0.291
H19 -2.039 1.571 -1.021
H20 2.458 1.002 1.006
H21 2.010 -0.602 0.406
H22 1.590 2.035 -1.156
H23 2.123 0.738 -3.108

Forces:
C1 1462 -10444 2518
C2 -1248 6371 2596
C3 -210 749 416
C4 27 79 -23
C5 -35 25 2
O6 47 90 -27
C7 -33 30 9
C8 25 -67 -28
C9 -20 51 37
Cl10 8 -17 -1
H11 -329 3000 -1817
H12 237 454 -3503
H13 62 -320 -194
H14 -1 3 39
H15 -15 -12 -7
H16 0 2 -9
H17 -3 -12 -1
H18 13 0 -9
H19 -3 1 13
H20 8 -5 2
H21 19 2 -4
H22 -10 26 0
H23 2 -6 -8

Cc1ccc(/C=C/CC(F)F)cc1

Energy above the relaxed shape: 480 meV

Positions:
C1 1.094 3.919 2.088
C2 0.607 2.757 1.351
C3 0.535 1.435 1.947
C4 0.106 0.317 1.249
C5 -0.269 0.426 -0.077
C6 -0.692 -0.742 -0.896
C7 -0.665 -2.004 -0.541
C8 -1.094 -3.146 -1.425
C9 0.014 -3.997 -1.852
F10 0.581 -4.627 -0.784
F11 -0.478 -5.031 -2.628
C12 -0.240 1.714 -0.704
C13 0.207 2.804 0.011
H14 0.235 4.421 2.485
H15 1.715 3.685 2.972
H16 1.642 4.601 1.448
H17 0.868 1.334 2.947
H18 0.124 -0.614 1.746
H19 -1.187 -0.495 -1.824
H20 -0.163 -2.294 0.423
H21 -1.828 -3.780 -0.894
H22 -1.579 -2.758 -2.280
H23 0.725 -3.512 -2.405
H24 -0.527 1.770 -1.764
H25 0.247 3.768 -0.487

Forces:
C1 562 490 948
C2 -352 -3796 -416
C3 81 1999 -1123
C4 352 1158 -35
C5 -373 469 -1527
C6 -488 1762 162
C7 1303 -1944 1337
C8 -1139 485 1819
C9 -1327 -2769 840
F10 240 390 10
F11 100 476 -4
C12 -71 -1861 319
C13 112 1261 83
H14 -460 691 227
H15 -190 -162 -607
H16 38 146 -49
H17 209 -145 891
H18 -110 -872 371
H19 114 136 -301
H20 -665 247 -1006
H21 361 172 -221
H22 -500 390 -1057
H23 2032 1126 -1239
H24 158 193 623
H25 10 -42 -47